Calculated conformers (isolated molecules, atoms numbered as in the SMILES, hydrogens last, ±0.004 eV)

**C=C[C@H](CC(=O)O)C[C@H](C#CC)C=C**

conformer: shape | energy above the lowest (eV)
1: C1-C2-C3-C4 -118°; C2-C3-C4-C5 -63°; C3-C4-C5-O6 2°; C4-C5-O7-H21 -179°; C2-C3-C8-C9 -65° | 0.000
2: C1-C2-C3-C4 -117°; C2-C3-C4-C5 54°; C3-C4-C5-O6 -119°; C4-C5-O7-H21 -179°; C2-C3-C8-C9 -176° | 0.039
3: C1-C2-C3-C4 -114°; C2-C3-C4-C5 -68°; C3-C4-C5-O6 11°; C4-C5-O7-H21 -178°; C2-C3-C8-C9 -172° | 0.041
4: C1-C2-C3-C4 10°; C2-C3-C4-C5 175°; C3-C4-C5-O6 120°; C4-C5-O7-H21 180°; C2-C3-C8-C9 -56° | 0.043
5: C1-C2-C3-C4 15°; C2-C3-C4-C5 60°; C3-C4-C5-O6 -133°; C4-C5-O7-H21 180°; C2-C3-C8-C9 -56° | 0.061

**CN(C)C[C@H](N)O**

1: C1-N2-C4-C5 74°; N2-C4-C5-N6 169°; C4-C5-N6-H17 -69°; C4-C5-O7-H19 -28°; hydrogen bond O7-H···N2 2.10 Å | 0.000
2: C1-N2-C4-C5 167°; N2-C4-C5-N6 -57°; C4-C5-N6-H17 161°; C4-C5-O7-H19 81° | 0.085
3: C1-N2-C4-C5 132°; N2-C4-C5-N6 66°; C4-C5-N6-H17 -65°; C4-C5-O7-H19 49° | 0.097
4: C1-N2-C4-C5 84°; N2-C4-C5-N6 45°; C4-C5-N6-H17 89°; C4-C5-O7-H19 158° | 0.130
5: C1-N2-C4-C5 159°; N2-C4-C5-N6 93°; C4-C5-N6-H17 -68°; C4-C5-O7-H19 18°; hydrogen bond O7-H···N2 2.01 Å | 0.136

**C[C@H]1CCc2cn(C#C[C@@H]3CCCCCS3)cc2C1**

conformer: shape; energy above the lowest (eV)
1: differs in other angles; 0.000
2: differs in other angles; 0.047
3: differs in other angles; 0.084
4: differs in other angles; 0.091
5: differs in other angles; 0.133

**CC(=O)C[C@H](Cl)CCc1ccc(N)cc1**

conformer: shape | energy above the lowest (eV)
1: C1-C2-C4-C5 -164°; C2-C4-C5-Cl6 -174°; C4-C5-C7-C8 54°; C5-C7-C8-C9 -79°; C7-C8-C9-C10 -53° | 0.000
2: C1-C2-C4-C5 127°; C2-C4-C5-Cl6 -64°; C4-C5-C7-C8 -177°; C5-C7-C8-C9 60°; C7-C8-C9-C10 80° | 0.041
3: C1-C2-C4-C5 -42°; C2-C4-C5-Cl6 -60°; C4-C5-C7-C8 -176°; C5-C7-C8-C9 57°; C7-C8-C9-C10 76° | 0.045
4: C1-C2-C4-C5 -164°; C2-C4-C5-Cl6 -153°; C4-C5-C7-C8 -63°; C5-C7-C8-C9 79°; C7-C8-C9-C10 40° | 0.048
5: C1-C2-C4-C5 -171°; C2-C4-C5-Cl6 -166°; C4-C5-C7-C8 -174°; C5-C7-C8-C9 178°; C7-C8-C9-C10 -84° | 0.053